## Proton affinities, computed (gas phase, 298.15 K, machine-learned potential, ±0.02 eV)

### CS(=O)(=O)C1CC(C#N)OC1=O

ion formed: atom; proton affinity (eV)
CS(=O)(=O)C1CC(C#N)OC1=[OH+]: O; 8.192
CS(=O)(=[OH+])C1CC(C#N)OC1=O: O; 8.146
CS(=O)(=O)C1CC(C#[NH+])OC1=O: N; 8.071
CS(=O)(=O)C1CC(C#N)[OH+]C1=O: O; 7.201

### C#CCCCCCC(N)=O

C#CCCCCCC(N)=[OH+]: O; 9.475

### C=C(C)N(C(=O)O)[N+](=O)[O-]

C=C(C)N(C(O)=[OH+])[N+](=O)[O-]: O; 8.406

### CC(=O)c1cccnc1C(=O)N=[N+]=[N-]

CC(=O)c1ccc[nH+]c1C(=O)N=[N+]=[N-]: N; 9.506
CC(=O)c1cccnc1C(=[OH+])N=[N+]=[N-]: O; 9.286

### CSCSc1cn(C=O)c(F)c1S(C)(=O)=O

C[SH+]CSc1cn(C=O)c(F)c1S(C)(=O)=O: S; 9.071
CSCSc1cn(C=O)c(F)c1S(C)(=O)=[OH+]: O; 9.006
CSC[SH+]c1cn(C=O)c(F)c1S(C)(=O)=O: S; 8.753
CSCSc1cn(C=[OH+])c(F)c1S(C)(=O)=O: O; 8.268

### CC(C[N+](=O)[O-])c1nccc(Br)c1N

CC(C[N+](=O)[O-])c1[nH+]ccc(Br)c1N: N; 9.779
CC(C[N+](=O)[O-])c1nccc(Br)c1[NH3+]: N; 9.159

### OCCNc1cccc(Cl)c1

OCC[NH2+]c1cccc(Cl)c1: N; 9.539